## Calculated heats of reaction (gas phase, 298.15 K, machine-learned potential, ±3 kJ/mol)

{"reaction": "O=[N+]([O-])c1ccc(O)cc1S(=O)(=O)NCO + O ⇌ O=S(=O)(NCO)c1cccc(O)c1 + O[N+](=O)[O-]", "type": "reverse of the nitration of the aromatic ring with nitric acid", "heat_of_reaction_kj_per_mol": 95.1}
{"reaction": "O=S(=O)(NCO)c1cc(O)ccc1Cl + Cl ⇌ O=S(=O)(NCO)c1cccc(O)c1 + ClCl", "type": "reverse of the chlorination of the aromatic ring", "heat_of_reaction_kj_per_mol": 106.2}
{"reaction": "O=S(=O)(NC(O)Cl)c1cccc(O)c1 + Cl ⇌ O=S(=O)(NCO)c1cccc(O)c1 + ClCl", "type": "reverse of the chlorination of a saturated carbon", "heat_of_reaction_kj_per_mol": 119.2}
{"reaction": "O=[N+]([O-])c1cc(O)cc(S(=O)(=O)NCO)c1 + O ⇌ O=S(=O)(NCO)c1cccc(O)c1 + O[N+](=O)[O-]", "type": "reverse of the nitration of the aromatic ring with nitric acid", "heat_of_reaction_kj_per_mol": 115.5}
{"reaction": "O=S(=O)(NCS)c1cc(Cl)cc(Br)c1 + Cl ⇌ O=S(=O)(NCS)c1cccc(Br)c1 + ClCl", "type": "reverse of the chlorination of the aromatic ring", "heat_of_reaction_kj_per_mol": 116.3}
{"reaction": "O=[N+]([O-])c1c(Br)cccc1S(=O)(=O)NCS + O ⇌ O=S(=O)(NCS)c1cccc(Br)c1 + O[N+](=O)[O-]", "type": "reverse of the nitration of the aromatic ring with nitric acid", "heat_of_reaction_kj_per_mol": 89.7}
{"reaction": "O=S(=O)(NCS)c1cccc(Cl)c1 + Br ⇌ O=S(=O)(NCS)c1cccc(Br)c1 + Cl", "type": "reverse of the exchange of bromine for chlorine", "heat_of_reaction_kj_per_mol": -4.4}
{"reaction": "O=S(=O)(NCS)c1cccc(Br)c1Cl + Cl ⇌ O=S(=O)(NCS)c1cccc(Br)c1 + ClCl", "type": "reverse of the chlorination of the aromatic ring", "heat_of_reaction_kj_per_mol": 103.0}